**Calculated electron affinities of radicals (isolated molecules, 298.15 K, ±0.02 eV)**

radical	anion	electron affinity (eV)
C#CCC(=O)N(C)[CH]C(C)=O	C#CCC(=O)N(C)[CH-]C(C)=O	2.178
C#C[CH]C(=O)N(C)CC(C)=O	C#C[CH-]C(=O)N(C)CC(C)=O	2.202
C#CCC(=O)N(C)CC([CH2])=O	C#CCC(=O)N(C)CC([CH2-])=O	2.466
[C]#CCC(=O)N(C)CC(C)=O	[C-]#CCC(=O)N(C)CC(C)=O	3.541